**Vibrations (calculated, isolated molecules, harmonic)**

**O=C(Nc1ccnnc1)[C@@H]1CCC[C@@H]2C[C@@H]3CCCC[C@H]3C[C@H]2C1, C20H29N3O**

Frequencies (harmonic, cm-1): 11, 27, 33, 61, 64, 75, 117, 124, 160, 179, 201, 203, 229, 268, 272, 303, 318, 329, 338, 343, 346, 362, 387, 391, 404, 460, 473, 482, 510, 531, 545, 552, 580, 596, 646, 673, 682, 746, 760, 768, 786, 820, 842, 864, 866, 873, 877, 890, 904, 915, 922, 940, 948, 956, 976, 992, 1000, 1010, 1012, 1026, 1045, 1059, 1066, 1067, 1080, 1093, 1104, 1109, 1111, 1116, 1125, 1130, 1149, 1165, 1168, 1182, 1195, 1204, 1209, 1225, 1236, 1248, 1263, 1283, 1287, 1294, 1298, 1302, 1312, 1329, 1332, 1334, 1338, 1345, 1353, 1369, 1372, 1374, 1375, 1382, 1384, 1388, 1390, 1396, 1401, 1405, 1408, 1410, 1414, 1480, 1481, 1483, 1486, 1488, 1491, 1494, 1494, 1501, 1502, 1506, 1545, 1616, 1630, 1765, 2964, 2972, 2974, 2988, 2994, 3004, 3007, 3008, 3009, 3016, 3017, 3020, 3024, 3026, 3035, 3044, 3055, 3056, 3060, 3063, 3068, 3072, 3072, 3077, 3079, 3152, 3192, 3261, 3622
Zero-point energy: 12.800 eV
Entropy at 298.15 K (vibrations below 60 cm^-1 counted as 60): 623.2 J/(mol K)
Rotational constants (GHz): 0.497, 0.096, 0.085

**O=C(Nc1ccnnc1)[C@@H]1CCC[C@@H]2C[C@H]3CCCC[C@@H]3C[C@H]2C1, C20H29N3O**

Frequencies (harmonic, cm-1): 14, 27, 36, 58, 66, 81, 95, 139, 158, 162, 194, 206, 235, 242, 259, 280, 318, 326, 332, 344, 353, 362, 387, 388, 441, 446, 465, 499, 515, 532, 535, 548, 572, 594, 636, 677, 736, 754, 760, 786, 795, 832, 846, 857, 872, 877, 878, 880, 886, 908, 918, 923, 939, 946, 977, 995, 999, 1001, 1016, 1029, 1054, 1058, 1066, 1069, 1073, 1091, 1097, 1104, 1110, 1115, 1129, 1134, 1152, 1166, 1170, 1172, 1186, 1203, 1205, 1233, 1249, 1258, 1264, 1282, 1292, 1299, 1302, 1311, 1317, 1326, 1327, 1332, 1336, 1344, 1355, 1359, 1363, 1373, 1377, 1380, 1383, 1384, 1390, 1396, 1399, 1403, 1406, 1415, 1427, 1483, 1484, 1486, 1487, 1489, 1491, 1494, 1495, 1496, 1506, 1511, 1543, 1616, 1630, 1767, 2973, 2983, 2990, 3002, 3004, 3006, 3007, 3011, 3011, 3012, 3016, 3018, 3022, 3022, 3046, 3052, 3055, 3058, 3059, 3060, 3062, 3073, 3074, 3078, 3086, 3153, 3193, 3262, 3623
Zero-point energy: 12.805 eV
Entropy at 298.15 K (vibrations below 60 cm^-1 counted as 60): 625.4 J/(mol K)
Rotational constants (GHz): 0.495, 0.093, 0.085

**O=C(Nc1ccnnc1)[C@@H]1CCC[C@H]2C[C@@H]3CCCC[C@@H]3C[C@@H]2C1, C20H29N3O**

Frequencies (harmonic, cm-1): 10, 29, 36, 61, 66, 83, 123, 132, 150, 156, 201, 215, 238, 247, 266, 292, 321, 334, 339, 346, 354, 384, 387, 411, 419, 452, 469, 486, 521, 534, 551, 553, 599, 614, 655, 677, 750, 760, 762, 774, 807, 820, 828, 839, 861, 866, 876, 877, 893, 912, 923, 932, 937, 956, 982, 995, 1001, 1006, 1015, 1021, 1027, 1047, 1060, 1063, 1066, 1089, 1098, 1109, 1111, 1114, 1117, 1124, 1151, 1153, 1163, 1168, 1179, 1198, 1202, 1234, 1242, 1264, 1269, 1279, 1288, 1290, 1300, 1310, 1317, 1325, 1332, 1334, 1339, 1349, 1359, 1361, 1369, 1375, 1378, 1379, 1383, 1385, 1390, 1395, 1403, 1405, 1413, 1417, 1424, 1482, 1485, 1488, 1489, 1492, 1493, 1495, 1499, 1501, 1509, 1510, 1542, 1615, 1630, 1764, 2980, 2988, 2994, 3005, 3006, 3011, 3012, 3016, 3017, 3019, 3026, 3027, 3028, 3029, 3032, 3052, 3058, 3062, 3065, 3068, 3069, 3072, 3075, 3082, 3085, 3154, 3194, 3262, 3627
Zero-point energy: 12.817 eV
Entropy at 298.15 K (vibrations below 60 cm^-1 counted as 60): 621.6 J/(mol K)
Rotational constants (GHz): 0.460, 0.096, 0.085

**O=C(Nc1ccnnc1)[C@@H]1CCC[C@H]2C[C@@H]3CCCC[C@@H]3C[C@H]2C1, C20H29N3O**

Frequencies (harmonic, cm-1): 12, 23, 33, 66, 70, 92, 123, 137, 152, 171, 182, 197, 227, 251, 270, 294, 317, 324, 338, 349, 352, 366, 387, 399, 438, 460, 468, 532, 535, 550, 552, 588, 603, 621, 653, 678, 719, 740, 760, 768, 802, 814, 827, 850, 863, 865, 878, 881, 896, 903, 923, 923, 928, 947, 974, 992, 994, 1002, 1015, 1017, 1032, 1046, 1054, 1065, 1066, 1073, 1089, 1091, 1111, 1112, 1118, 1134, 1142, 1164, 1168, 1177, 1179, 1205, 1216, 1227, 1246, 1265, 1275, 1278, 1292, 1297, 1300, 1302, 1318, 1322, 1328, 1333, 1337, 1351, 1358, 1365, 1368, 1374, 1375, 1379, 1382, 1386, 1389, 1396, 1405, 1408, 1418, 1421, 1428, 1483, 1484, 1485, 1488, 1493, 1496, 1500, 1502, 1509, 1511, 1516, 1543, 1616, 1630, 1766, 2991, 3001, 3006, 3009, 3015, 3019, 3021, 3025, 3026, 3029, 3030, 3034, 3040, 3042, 3045, 3047, 3063, 3064, 3067, 3069, 3070, 3074, 3082, 3088, 3094, 3154, 3193, 3262, 3625
Zero-point energy: 12.830 eV
Entropy at 298.15 K (vibrations below 60 cm^-1 counted as 60): 618.6 J/(mol K)
Rotational constants (GHz): 0.647, 0.088, 0.083

**O=C(Nc1ccnnc1)[C@@H]1CCSc2nccnc21, C12H11N5OS**

Frequencies (harmonic, cm-1): 29, 36, 54, 82, 85, 123, 159, 206, 235, 249, 302, 336, 349, 367, 387, 393, 423, 468, 497, 526, 551, 583, 628, 639, 678, 689, 726, 738, 762, 771, 831, 855, 869, 876, 878, 919, 928, 942, 973, 982, 1000, 1008, 1030, 1066, 1079, 1108, 1113, 1128, 1172, 1180, 1197, 1209, 1220, 1244, 1264, 1302, 1307, 1337, 1344, 1355, 1384, 1390, 1411, 1470, 1477, 1484, 1489, 1569, 1578, 1593, 1621, 1640, 1759, 3044, 3060, 3078, 3114, 3135, 3160, 3186, 3193, 3204, 3260, 3483
Zero-point energy: 6.172 eV
Entropy at 298.15 K (vibrations below 60 cm^-1 counted as 60): 521.4 J/(mol K)
Rotational constants (GHz): 0.666, 0.210, 0.174

**O=C(Nc1ccnnc1)[C@@H]1CNc2cnsc21, C10H9N5OS**

Frequencies (harmonic, cm-1): 30, 36, 70, 80, 99, 156, 212, 220, 273, 305, 338, 380, 387, 412, 500, 524, 537, 560, 592, 652, 670, 680, 700, 730, 746, 761, 785, 855, 872, 877, 883, 893, 917, 927, 974, 1000, 1011, 1042, 1046, 1066, 1074, 1113, 1184, 1198, 1217, 1234, 1268, 1283, 1307, 1316, 1334, 1342, 1353, 1384, 1404, 1484, 1496, 1516, 1572, 1578, 1620, 1642, 1768, 3038, 3116, 3128, 3160, 3193, 3213, 3260, 3490, 3565
Zero-point energy: 5.248 eV
Entropy at 298.15 K (vibrations below 60 cm^-1 counted as 60): 489.6 J/(mol K)
Rotational constants (GHz): 0.832, 0.248, 0.242